# Heats of reaction, calculated (isolated molecules, 298.15 K, from a machine-learned potential, ±2 kJ/mol)

{"reaction": "C#CC=CC(C)=O + C ⇌ C#CC=C + CC(C)=O", "heat_of_reaction_kj_per_mol": 21}
{"reaction": "C#CC=CC(C)=O + O ⇌ C#CC(O)CC(C)=O", "heat_of_reaction_kj_per_mol": -27}
{"reaction": "C#CC=CC(C)=O + Cl ⇌ C#CCC(Cl)C(C)=O", "heat_of_reaction_kj_per_mol": -40}
{"reaction": "C#CC=CC(C)=O + O ⇌ C#CC=CC(C)(O)O", "heat_of_reaction_kj_per_mol": -15}